Calculated positions (bohr), relaxed positions (bohr), forces (hartree/bohr, ±0.00018) and work on the way back, half of force times distance (hartree), a distorted molecule. Atoms in the order of the SMILES, hydrogens last

CCCN(C=O)CS

atom x y z x0 y0 z0 Fx Fy Fz work
C1 -1.013 -3.927 -1.664 -1.049 -3.981 -1.729 -0.0485 -0.0497 -0.0220 0.0029
C2 -1.248 -1.361 -2.661 -1.202 -1.302 -2.759 -0.0166 0.0339 -0.0502 0.0031
C3 0.738 0.344 -1.671 0.850 0.410 -1.691 0.0686 -0.0089 0.0042 0.0035
N4 0.618 0.687 1.061 0.624 0.795 1.016 -0.0465 0.0404 -0.0525 0.0032
C5 2.422 -0.019 2.589 2.469 0.064 2.640 0.0208 0.0257 0.0787 0.0036
O6 2.522 0.683 4.853 2.566 0.675 4.853 -0.0009 -0.0145 -0.0333 0.0000
C7 -1.204 2.658 1.817 -1.231 2.558 1.935 -0.0144 -0.0306 0.0684 0.0058
S8 -0.204 5.965 1.806 -0.189 5.839 1.857 0.0198 -0.0176 0.0180 0.0017
H9 0.786 -4.749 -2.246 0.774 -4.833 -2.175 -0.0028 -0.0041 0.0055 0.0004
H10 -1.332 -4.001 0.354 -1.272 -3.997 0.316 0.0059 -0.0017 0.0047 0.0001
H11 -2.714 -5.096 -2.571 -2.519 -5.173 -2.538 0.0406 0.0171 0.0199 0.0036
H12 -0.922 -1.348 -4.867 -1.011 -1.316 -4.813 -0.0142 -0.0010 0.0409 0.0017
H13 -3.161 -0.498 -2.217 -3.058 -0.494 -2.356 0.0199 -0.0116 -0.0101 0.0017
H14 2.769 -0.521 -1.995 2.702 -0.421 -2.051 -0.0389 0.0124 -0.0005 0.0019
H15 0.801 2.168 -2.645 0.820 2.258 -2.611 -0.0032 0.0005 0.0057 0.0001
H16 3.947 -1.110 1.821 3.879 -1.177 1.750 0.0053 -0.0132 -0.0110 0.0007
H17 -2.952 2.635 0.665 -2.908 2.468 0.753 0.0140 -0.0075 0.0060 0.0012
H18 -1.654 2.005 3.986 -1.720 2.066 3.864 0.0043 0.0245 -0.0550 0.0040
H19 1.440 5.591 3.821 1.480 5.558 3.737 -0.0131 0.0060 -0.0176 0.0004

Sum of the work: 0.0396 hartree. Energy above the relaxed shape: 0.0420 hartree